Calculated geometry and vibrations of COC(=O)[C@@H]1CCC[C@H]1S(C)(=O)=O, C8H14O4S (isolated molecules, Å, at the energy minimum)

27
COC(=O)[C@@H]1CCC[C@H]1S(C)(=O)=O C8H14O4S
C 1.0767 1.3476 -3.3913
O 1.2635 0.9759 -2.0193
C 0.2027 0.3881 -1.4511
O -0.8347 0.1839 -2.0325
C 0.4901 0.0367 -0.0152
C 1.7233 -0.8667 0.1668
C 1.4725 -1.5012 1.5293
C -0.0116 -1.8620 1.4797
C -0.6627 -0.7236 0.6619
S -1.6064 0.3174 1.7568
C -2.3153 1.5288 0.6842
O -2.6741 -0.4702 2.3020
O -0.6925 0.9838 2.6448
H 0.2533 2.0508 -3.4821
H 2.0095 1.8061 -3.6969
H 0.8632 0.4686 -3.9933
H 0.6831 0.9702 0.5198
H 2.6516 -0.3058 0.0980
H 1.7336 -1.6359 -0.6094
H 2.1075 -2.3641 1.7201
H 1.6451 -0.7656 2.3156
H -0.4658 -1.9763 2.4619
H -0.1565 -2.7981 0.9414
H -1.3783 -1.0925 -0.0708
H -2.9496 2.1434 1.3188
H -1.5277 2.1326 0.2423
H -2.9006 1.0281 -0.0814

Frequencies (harmonic, cm-1): 24, 50, 54, 111, 139, 154, 163, 188, 202, 239, 267, 292, 317, 330, 366, 448, 495, 513, 537, 605, 698, 720, 778, 788, 875, 899, 921, 934, 954, 970, 974, 985, 1046, 1056, 1103, 1130, 1149, 1180, 1186, 1194, 1216, 1235, 1260, 1267, 1296, 1322, 1341, 1343, 1356, 1358, 1369, 1401, 1455, 1463, 1481, 1497, 1498, 1498, 1508, 1516, 1783, 3038, 3053, 3061, 3063, 3066, 3067, 3106, 3116, 3125, 3130, 3150, 3168, 3178, 3183
Zero-point energy: 140.1 kcal/mol
Entropy at 298.15 K (vibrations below 60 cm^-1 counted as 60): 489.4 J/(mol K)
Rotational constants (GHz): 1.112, 0.524, 0.415